**Electron affinities of radicals, computed (isolated molecules, 298.15 K, ±3 kJ/mol)**

radical: anion, electron affinity (kJ/mol)
CC(C)ON=CC1(C([NH])=O)CCC(F)CO1: CC(C)ON=CC1(C([NH-])=O)CCC(F)CO1, 325.7